# Bond lengths and angles of CCON[C@@](N)(C(=O)[C@@H]1CCCCCS1)c1cccnc1S (calculated, gas phase, atoms numbered as in the SMILES, hydrogens last)

bond,length (Å)
C1-C2,1.509
C2-O3,1.429
O3-N4,1.427
N4-C5,1.470
C5-N6,1.451
C5-C7,1.551
C7=O8,1.210
C7-C9,1.516
C9-C10,1.527
C10-C11,1.531
C11-C12,1.531
C12-C13,1.525
C13-C14,1.525
C14-S15,1.810
C5-C16,1.533
C16:C17,1.399
C17:C18,1.384
C18:C19,1.386
C19:N20,1.328
N20:C21,1.340
C21-S22,1.765
S15-C9,1.825
C21:C16,1.413
C1-H23,1.089
C1-H24,1.089
C1-H25,1.089
C2-H26,1.088
C2-H27,1.093
N4-H28,1.019
N6-H29,1.014
N6-H30,1.014
C9-H31,1.088
C10-H32,1.090
C10-H33,1.092
C11-H34,1.092
C11-H35,1.091
C12-H36,1.092
C12-H37,1.094
C13-H38,1.092
C13-H39,1.093
C14-H40,1.090
C14-H41,1.091
C17-H42,1.080
C18-H43,1.079
C19-H44,1.082
S22-H45,1.343

angle,value (degrees)
C1-C2-O3,106.6
C2-O3-N4,108.9
O3-N4-C5,105.9
N4-C5-N6,113.2
N4-C5-C7,107.4
N4-C5-C16,106.9
N6-C5-C7,110.3
N6-C5-C16,113.4
C7-C5-C16,105.2
C5-C7-O8,120.2
C5-C7-C9,118.1
O8-C7-C9,121.6
C7-C9-C10,111.7
C7-C9-S15,104.3